Geometry and vibrations (calculated, isolated molecules, Å, at the energy minimum):

c1ccc2c(c1)CC[C@H]1CNCC[C@@H]21, C13H17N:

Vibrational wavenumbers, cm⁻¹: 80, 93, 162, 199, 220, 272, 313, 328, 355, 387, 437, 466, 510, 523, 542, 592, 631, 669, 730, 746, 772, 793, 811, 845, 862, 880, 888, 934, 955, 964, 972, 997, 1015, 1036, 1055, 1060, 1065, 1123, 1127, 1146, 1171, 1173, 1186, 1204, 1216, 1225, 1250, 1263, 1285, 1310, 1318, 1330, 1344, 1358, 1362, 1368, 1379, 1388, 1404, 1417, 1478, 1484, 1487, 1488, 1493, 1497, 1509, 1529, 1626, 1652, 2994, 3005, 3016, 3019, 3022, 3025, 3033, 3066, 3072, 3074, 3078, 3088, 3159, 3164, 3188, 3203, 3510
Zero-point energy: 173.6 kcal/mol
Entropy at 298.15 K (vibrations below 60 cm^-1 counted as 60): 424.9 J/(mol K)
Rotational constants (GHz): 1.507, 0.503, 0.410

31
c1ccc2c(c1)CC[C@H]1CNCC[C@@H]21
H -0.28 -1.77 -2.82
H -0.11 1.82 -1.77
C 0.89 -1.19 -0.36
H -1.77 -1.75 1.77
H -0.38 3.89 2.35
H 2.43 -1.36 -1.85
H 1.50 0.52 -3.12
H -1.22 -1.59 -0.60
N 0.64 -1.34 -2.87
H 0.71 2.88 0.39
C -0.09 0.73 -1.68
H 1.47 -2.82 -1.66
C -1.29 0.66 2.80
C -1.20 2.02 3.04
H 1.64 -1.41 0.40
H 1.70 0.78 -0.53
C -0.41 -1.85 0.08
C 0.15 2.26 1.07
C 1.41 -1.73 -1.69
H -1.85 0.03 3.47
C 0.50 0.11 -2.94
H -0.31 -2.94 0.04
H -1.13 0.42 -1.57
C 0.71 0.33 -0.43
H -0.11 0.36 -3.81
H -1.69 2.45 3.90
H -0.08 -1.90 2.20
C 0.06 0.89 0.81
C -0.47 2.83 2.17
C -0.76 -1.42 1.50
C -0.67 0.08 1.69

Oc1ccc(CCc2nsc3ncccc23)c2nnsc12, C14H10N4OS2:

Vibrational wavenumbers, cm⁻¹: 19, 23, 44, 75, 92, 146, 169, 195, 214, 231, 238, 267, 292, 339, 355, 407, 418, 440, 456, 486, 505, 510, 514, 535, 549, 573, 581, 611, 617, 642, 683, 718, 744, 770, 774, 789, 807, 816, 822, 829, 906, 931, 950, 973, 988, 1000, 1028, 1051, 1058, 1078, 1143, 1149, 1163, 1175, 1220, 1226, 1234, 1284, 1289, 1302, 1309, 1335, 1346, 1363, 1390, 1398, 1410, 1436, 1484, 1491, 1503, 1513, 1543, 1598, 1626, 1630, 1648, 3058, 3066, 3109, 3123, 3172, 3176, 3186, 3191, 3211, 3834
Zero-point energy: 139.5 kcal/mol
Entropy at 298.15 K (vibrations below 60 cm^-1 counted as 60): 543.5 J/(mol K)
Rotational constants (GHz): 0.430, 0.238, 0.216

31
Oc1ccc(CCc2nsc3ncccc23)c2nnsc12
H 3.33 0.66 1.44
H 1.58 2.41 1.93
O -3.85 0.45 -0.38
C 2.36 0.66 0.95
H -2.88 -0.69 1.87
N 0.24 2.70 -0.56
C -2.23 0.02 1.38
C -0.96 0.28 1.93
C 0.24 -1.24 -2.66
H -4.34 -0.21 0.12
N 0.24 -3.26 -1.32
H -0.61 -3.15 -3.17
N -0.34 3.13 -1.61
S -1.91 2.47 -1.81
C -1.77 1.56 -0.38
H 2.44 1.21 0.01
C -0.07 1.17 1.36
C -0.08 -2.59 -2.42
C -0.51 1.81 0.18
H 1.40 0.92 2.86
C 0.90 -2.54 -0.40
H -0.06 -0.78 -3.59
C 0.92 -0.52 -1.69
C 1.33 1.35 1.86
N 2.09 -1.67 1.60
H 1.18 0.52 -1.85
C 1.27 -1.19 -0.51
S 1.44 -3.13 1.13
H -0.66 -0.25 2.82
C 1.94 -0.75 0.68
C -2.65 0.65 0.23

CC(=O)N/C=N/C(=O)CNC(C)=O, C7H11N3O3:

Vibrational wavenumbers, cm⁻¹: 17, 39, 46, 54, 57, 70, 92, 128, 170, 196, 229, 242, 266, 306, 410, 469, 477, 513, 574, 589, 624, 644, 654, 666, 720, 895, 987, 996, 997, 1012, 1019, 1056, 1061, 1065, 1156, 1196, 1226, 1236, 1268, 1292, 1351, 1391, 1404, 1414, 1475, 1479, 1486, 1492, 1497, 1519, 1554, 1668, 1739, 1760, 1806, 3046, 3053, 3058, 3075, 3125, 3136, 3159, 3159, 3182, 3613, 3632
Zero-point energy: 118.6 kcal/mol
Entropy at 298.15 K (vibrations below 60 cm^-1 counted as 60): 522.5 J/(mol K)
Rotational constants (GHz): 3.237, 0.227, 0.216

24
CC(=O)N/C=N/C(=O)CNC(C)=O
H -0.68 5.34 -3.29
C 0.74 -1.39 0.80
H 1.34 -0.72 1.43
H -1.43 1.53 -0.70
O 1.95 -3.16 2.51
H 0.98 2.31 -2.22
C -0.72 3.53 -2.19
N 0.35 0.43 -0.76
N 0.04 2.41 -1.86
C -0.41 1.41 -1.05
H -0.19 -3.84 4.19
H -1.10 -4.31 2.75
H 0.91 4.83 -2.67
H 0.20 4.00 -4.05
C -0.26 -0.57 0.03
C -0.03 4.49 -3.11
H 0.40 -5.15 3.19
H -0.94 -2.43 1.47
H 1.45 -1.83 0.09
O -1.45 -0.79 0.07
O -1.84 3.68 -1.75
C 0.74 -3.22 2.39
C -0.11 -4.19 3.17
N 0.06 -2.39 1.57

CCc1cccc(OCS)c1, C9H12OS:

Vibrational wavenumbers, cm⁻¹: 27, 46, 75, 135, 188, 213, 221, 265, 318, 330, 390, 462, 496, 526, 571, 627, 702, 708, 728, 792, 801, 814, 863, 901, 910, 987, 999, 1015, 1062, 1078, 1082, 1093, 1116, 1178, 1196, 1271, 1272, 1302, 1335, 1347, 1356, 1371, 1412, 1478, 1495, 1496, 1503, 1515, 1530, 1644, 1652, 2714, 3036, 3043, 3067, 3084, 3117, 3118, 3159, 3177, 3194, 3199, 3212
Zero-point energy: 118.7 kcal/mol
Entropy at 298.15 K (vibrations below 60 cm^-1 counted as 60): 441.1 J/(mol K)
Rotational constants (GHz): 1.300, 0.651, 0.469

23
CCc1cccc(OCS)c1
C 1.88 0.28 -1.36
H -1.64 -1.81 1.11
H 1.53 0.70 2.53
H 2.67 2.06 2.49
H 1.04 3.84 1.84
C -1.71 -1.63 0.04
H 1.55 -0.77 -3.19
H -0.12 0.05 1.38
C -0.43 -1.00 -0.44
H 2.78 0.78 -1.69
C 1.80 1.61 2.01
O 2.19 1.35 0.69
H -0.49 -1.91 -2.38
H -3.83 -1.18 0.13
H -1.84 -2.59 -0.45
H -2.79 0.24 0.23
C -2.91 -0.73 -0.24
C 0.27 -0.13 0.39
C 1.19 -0.59 -2.18
S 0.38 2.73 2.19
C 1.42 0.50 -0.06
C 0.04 -1.23 -1.73
H -3.02 -0.56 -1.31

CP(C)C[P@](C)[C@]1(N)[C@H](C#N)CC[C@@H]1/C(=N/O)B(O)O, C11H22BN3O3P2:

Vibrational wavenumbers, cm⁻¹: 35, 42, 47, 55, 80, 86, 98, 110, 120, 146, 161, 172, 184, 200, 208, 213, 220, 235, 264, 269, 291, 293, 302, 308, 319, 328, 355, 374, 378, 394, 406, 420, 468, 490, 521, 568, 590, 626, 640, 671, 682, 689, 695, 715, 720, 733, 743, 791, 794, 825, 831, 856, 875, 892, 906, 916, 922, 928, 966, 969, 994, 1015, 1021, 1039, 1069, 1091, 1101, 1113, 1124, 1164, 1180, 1205, 1221, 1244, 1290, 1304, 1313, 1318, 1332, 1334, 1343, 1353, 1366, 1375, 1385, 1420, 1457, 1465, 1467, 1473, 1476, 1479, 1483, 1488, 1500, 1662, 1670, 2278, 3012, 3024, 3026, 3028, 3060, 3066, 3081, 3085, 3092, 3112, 3113, 3114, 3126, 3129, 3130, 3136, 3147, 3461, 3565, 3787, 3843, 3844
Zero-point energy: 214.1 kcal/mol
Entropy at 298.15 K (vibrations below 60 cm^-1 counted as 60): 668.0 J/(mol K)
Rotational constants (GHz): 0.450, 0.214, 0.192

42
CP(C)C[P@](C)[C@]1(N)[C@H](C#N)CC[C@@H]1/C(=N/O)B(O)O
C 0.28 -3.00 -3.09
C 0.43 -0.06 0.81
H -2.61 -2.88 -2.82
H -1.18 -1.39 1.35
C -0.64 -0.08 3.03
H 2.20 -1.08 0.82
H 1.27 -2.56 -3.11
H 0.67 1.51 3.76
C -2.06 0.44 1.05
H 1.49 -0.02 3.44
H 1.81 0.05 -2.76
C 0.71 0.66 3.09
H -0.59 -1.03 3.56
B 1.12 3.28 0.11
H -2.17 -4.39 -1.99
P -0.56 -2.64 -1.49
O 2.38 2.89 -0.26
N 1.24 -1.24 1.09
C 1.03 1.09 1.66
H -1.90 -0.65 -1.23
H 2.72 3.46 -0.95
C -0.92 -0.84 -1.69
H 0.38 -4.08 -3.20
P 0.22 0.45 -1.00
N -0.59 2.77 1.95
H -2.92 -3.07 -1.09
H 2.07 -1.14 -1.47
H -1.98 4.01 2.01
C -0.92 -0.35 1.53
O 0.56 4.37 -0.47
N -3.01 1.00 0.68
H -1.44 0.51 3.46
H -0.29 4.56 -0.07
H -0.30 -2.61 -3.93
H 2.61 0.54 -1.27
H -1.04 -0.60 -2.75
H 0.91 -2.04 0.55
C -2.22 -3.30 -1.90
O -1.14 4.00 1.54
C 0.45 2.44 1.28
H 2.11 1.14 1.48
C 1.83 -0.10 -1.68

CP(C)C[P@](C)[C@]1(N)[C@@H](C#N)CC[C@@H]1/C(=N/O)B(O)O, C11H22BN3O3P2:

Vibrational wavenumbers, cm⁻¹: 34, 41, 51, 62, 71, 82, 100, 106, 108, 144, 165, 180, 197, 198, 211, 216, 220, 240, 249, 268, 274, 277, 284, 294, 318, 334, 338, 364, 376, 395, 425, 432, 453, 486, 533, 544, 560, 600, 640, 658, 673, 688, 695, 712, 723, 729, 752, 767, 796, 829, 860, 867, 874, 879, 899, 923, 936, 948, 961, 968, 975, 1019, 1042, 1047, 1065, 1079, 1095, 1107, 1136, 1154, 1162, 1207, 1216, 1282, 1308, 1315, 1316, 1321, 1325, 1329, 1332, 1363, 1371, 1372, 1390, 1421, 1454, 1466, 1468, 1469, 1475, 1479, 1483, 1496, 1507, 1658, 1662, 2288, 3008, 3021, 3024, 3032, 3037, 3060, 3061, 3068, 3074, 3109, 3113, 3116, 3120, 3124, 3126, 3126, 3132, 3487, 3580, 3807, 3844, 3848
Zero-point energy: 213.8 kcal/mol
Entropy at 298.15 K (vibrations below 60 cm^-1 counted as 60): 672.0 J/(mol K)
Rotational constants (GHz): 0.333, 0.263, 0.200

42
CP(C)C[P@](C)[C@]1(N)[C@@H](C#N)CC[C@@H]1/C(=N/O)B(O)O
H -2.18 2.13 3.02
H 2.47 2.09 -4.05
H -0.67 -0.25 3.13
H -2.69 -2.52 -0.28
O -2.26 2.89 0.75
P 2.05 1.78 -1.68
H 0.87 3.79 -2.33
C -0.08 -1.00 1.33
H -2.17 -1.16 1.63
C 1.43 -2.98 1.71
C -1.54 -0.97 0.76
H 2.56 0.19 2.56
B -2.11 1.61 1.16
H 2.93 -0.83 1.15
N 2.19 -3.47 2.44
O -2.75 1.59 -1.52
H -1.18 -3.57 1.43
P 0.89 0.53 0.81
H 0.27 3.17 -0.79
O -2.10 1.33 2.50
C -0.75 -3.21 0.49
H -2.36 2.93 -0.20
C -2.00 0.35 0.19
H -0.51 -4.06 -0.14
H -2.97 1.40 -2.44
H 1.91 -0.57 -1.14
C 2.15 1.25 -3.44
H 3.24 0.92 1.11
H -1.29 -1.94 -1.17
N -2.30 0.33 -1.05
H 0.30 0.07 -1.51
N -0.17 -1.07 2.78
C 0.59 2.89 -1.79
C 2.56 0.15 1.47
C -1.66 -2.18 -0.17
C 0.49 -2.35 0.80
H -0.25 2.41 -2.30
H 1.02 -2.18 -0.14
H 2.89 0.46 -3.54
H 0.74 -1.10 3.22
C 1.23 0.27 -0.98
H 1.19 0.89 -3.81